## Calculated conformers of C=C[C@H]1CN(C(C)C)[C@H]2OCCC[C@]12O (isolated molecules, atoms numbered as in the SMILES, hydrogens last, ±0.1 kcal/mol)

conformer: shape, relative energy (kcal/mol)
1: C1-C2-C3-C4 119°; C4-N5-C6-C7 -65°; C13-C14-O15-H36 144°; N5 on C9 equatorial; O15 on C14 axial; C3 on C14 equatorial; hydrogen bond O15-H···N5 2.20 Å, 0.00
2: C1-C2-C3-C4 120°; C4-N5-C6-C7 66°; C13-C14-O15-H36 137°; N5 on C9 equatorial; O15 on C14 axial; C3 on C14 equatorial, 0.19
3: C1-C2-C3-C4 119°; C4-N5-C6-C7 -79°; C13-C14-O15-H36 144°; N5 on C9 equatorial; O15 on C14 axial; C3 on C14 equatorial; hydrogen bond O15-H···N5 2.20 Å, 0.70
4: C1-C2-C3-C4 20°; C4-N5-C6-C7 63°; C13-C14-O15-H36 145°; N5 on C9 equatorial; O15 on C14 axial; C3 on C14 equatorial; hydrogen bond O15-H···N5 2.27 Å, 2.19
5: C1-C2-C3-C4 -111°; C4-N5-C6-C7 65°; C13-C14-O15-H36 137°; N5 on C9 equatorial; O15 on C14 axial; C3 on C14 equatorial, 2.87